Reaction enthalpies from bond strengths (computed, gas phase, 298.15 K, bond dissociation enthalpies in kcal/mol, machine-learned potential, ±0.5 kcal/mol)

C=CCCC(=O)CCO + [H][H] → C=CCCC=O + CCO: ΔH -0.7 kcal/mol
  broken: C-C in C=CCCC(=O)CCO 86.3, H-H in [H][H] 104.1
  formed: C-H in C=CCCC=O 89.2, C-H in CCO 101.9

C=CCCC(=O)CO + ClCl → OCCl + C=CCCC(=O)Cl: ΔH -27.4 kcal/mol
  broken: C-C in C=CCCC(=O)CO 82.5, Cl-Cl in ClCl 57.8
  formed: C-Cl in OCCl 83.2, C-Cl in C=CCCC(=O)Cl 84.5

CC#CCC(=O)CN + O → CC#CCO + NCC=O: ΔH 20.2 kcal/mol
  broken: C-C in CC#CCC(=O)CN 71.1, O-H in O 118.6
  formed: C-O in CC#CCO 80.6, C-H in NCC=O 88.9

CC(=O)CC(=O)CC(C)=O + Cl → CCl + CC(=O)CC(=O)CC=O: ΔH 15.5 kcal/mol
  broken: C-C in CC(=O)CC(=O)CC(C)=O 85.6, Cl-H in Cl 103.0
  formed: C-Cl in CCl 83.6, C-H in CC(=O)CC(=O)CC=O 89.5

CC(=O)CC(=O)CC(C)C + OO → CC(C)CO + CC(=O)CC(=O)O: ΔH -68.0 kcal/mol
  broken: C-C in CC(=O)CC(=O)CC(C)C 85.5, O-O in OO 50.1
  formed: C-O in CC(C)CO 94.4, C-O in CC(=O)CC(=O)O 109.2

CC(=O)CC(=O)CC(F)(F)F + Cl → CC(=O)CC(=O)CCl + FC(F)F: ΔH 12.4 kcal/mol
  broken: C-C in CC(=O)CC(=O)CC(F)(F)F 92.6, Cl-H in Cl 103.0
  formed: C-Cl in CC(=O)CC(=O)CCl 76.6, C-H in FC(F)F 106.6

CC(=O)CC(=O)CC=[N+]=[N-] + C → CCC=[N+]=[N-] + CC(=O)CC=O: ΔH 10.0 kcal/mol
  broken: C-C in CC(=O)CC(=O)CC=[N+]=[N-] 65.5, C-H in C 104.7
  formed: C-C in CCC=[N+]=[N-] 71.2, C-H in CC(=O)CC=O 89.0